# Computed enthalpies of homolysis (isolated molecules, 298.15 K, some bonds left out, ±2 kJ/mol)

## CN(C)CN(C)C(=O)CC(C)(C)C

| bond | radicals formed | enthalpy of homolysis (kJ/mol) |
| --- | --- | --- |
| C-H | [CH2]C(C)(C)CC(=O)N(C)CN(C)C + [H] | 428.0 |
| C-H | CN(C)CN(C)C(=O)[CH]C(C)(C)C + [H] | 396.6 |
| C-H | [CH2]N(CN(C)C)C(=O)CC(C)(C)C + [H] | 388.5 |
| C-H | [CH2]N(C)CN(C)C(=O)CC(C)(C)C + [H] | 384.6 |
| C-H | CN(C)[CH]N(C)C(=O)CC(C)(C)C + [H] | 381.3 |
| C-N | C[N]CN(C)C + CC(C)(C)C[C]=O | 374.4 |
| C-N | CN(C)C[N]C(=O)CC(C)(C)C + [CH3] | 368.7 |
| C-C | C[C](C)CC(=O)N(C)CN(C)C + [CH3] | 360.3 |
| C-C | CN(C)CN(C)[C]=O + [CH2]C(C)(C)C | 353.1 |
| C-N | [CH2]N(C)C + C[N]C(=O)CC(C)(C)C | 349.5 |
| C-C | [CH2]C(=O)N(C)CN(C)C + C[C](C)C | 345.9 |
| C-N | [CH3] + C[N]CN(C)C(=O)CC(C)(C)C | 333.0 |
| C-N | C[N]C + [CH2]N(C)C(=O)CC(C)(C)C | 308.5 |

## Cc1cc(Cl)no1

| bond | radicals formed | enthalpy of homolysis (kJ/mol) |
| --- | --- | --- |
| C-H | Cc1[c]c(Cl)no1 + [H] | 512.6 |
| C-C | [CH3] + Clc1c[c]on1 | 473.4 |
| C-Cl | Cc1c[c]no1 + [Cl] | 409.7 |
| C-H | [CH2]c1cc(Cl)no1 + [H] | 378.5 |

## C=CC=C(F)C(=O)Br

| bond | radicals formed | enthalpy of homolysis (kJ/mol) |
| --- | --- | --- |
| C-F | C=CC=[C]C(=O)Br + [F] | 506.1 |
| C-C | [CH]=C + [CH]=C(F)C(=O)Br | 504.3 |
| C-H | [CH]=CC=C(F)C(=O)Br + [H] | 469.7 |
| C-H | C=C[C]=C(F)C(=O)Br + [H] | 442.4 |
| C-H | C=[C]C=C(F)C(=O)Br + [H] | 407.5 |
| C-Br | C=CC=C(F)[C]=O + [Br] | 282.5 |

## O=C(Oc1cccc(C(O)c2cccs2)c1)c1ccc[nH]1

| bond | radicals formed | enthalpy of homolysis (kJ/mol) |
| --- | --- | --- |
| C-H | O=C(Oc1cccc(C(O)c2cccs2)c1)c1[c]cc[nH]1 + [H] | 503.1 |
| C-H | O=C(Oc1cccc(C(O)c2cccs2)c1)c1cc[c][nH]1 + [H] | 501.5 |
| C-H | O=C(Oc1cccc(C(O)c2cccs2)c1)c1c[c]c[nH]1 + [H] | 500.7 |
| C-C | O=[C]Oc1cccc(C(O)c2cccs2)c1 + [c]1ccc[nH]1 | 491.1 |
| C-H | O=C(Oc1cccc(C(O)c2cc[c]s2)c1)c1ccc[nH]1 + [H] | 490.6 |
| C-H | O=C(Oc1cccc(C(O)c2[c]ccs2)c1)c1ccc[nH]1 + [H] | 486.8 |
| C-H | O=C(Oc1cccc(C(O)c2c[c]cs2)c1)c1ccc[nH]1 + [H] | 482.4 |
| C-H | O=C(Oc1[c]ccc(C(O)c2cccs2)c1)c1ccc[nH]1 + [H] | 481.2 |
| C-H | O=C(Oc1[c]c(C(O)c2cccs2)ccc1)c1ccc[nH]1 + [H] | 476.3 |
| C-H | O=C(Oc1cc[c]c(C(O)c2cccs2)c1)c1ccc[nH]1 + [H] | 475.2 |
| C-H | O=C(Oc1c[c]cc(C(O)c2cccs2)c1)c1ccc[nH]1 + [H] | 472.2 |
| O-H | [O]C(c1cccc(OC(=O)c2ccc[nH]2)c1)c1cccs1 + [H] | 443.6 |
| C-O | [O]C(=O)c1ccc[nH]1 + OC(c1c[c]ccc1)c1cccs1 | 428.9 |
| N-H | O=C(Oc1cccc(C(O)c2cccs2)c1)C1=CC=C[N]1 + [H] | 425.8 |
| C-C | O=C(Oc1cccc([CH]O)c1)c1ccc[nH]1 + [c]1cccs1 | 387.0 |
| C-C | O=C(Oc1c[c]ccc1)c1ccc[nH]1 + O[CH]c1cccs1 | 363.5 |
| C-O | O=[C]c1ccc[nH]1 + [O]c1cccc(C(O)c2cccs2)c1 | 323.3 |
| C-H | O=C(Oc1cccc([C](O)c2cccs2)c1)c1ccc[nH]1 + [H] | 315.2 |
| C-O | O=C(Oc1cccc([CH]c2cccs2)c1)c1ccc[nH]1 + [OH] | 310.7 |

## NCc1ccc(C(N)=O)nc1

| bond | radicals formed | enthalpy of homolysis (kJ/mol) |
| --- | --- | --- |
| N-H | [NH]C(=O)c1ccc(CN)cn1 + [H] | 485.4 |
| C-H | NCc1c[c]c(C(N)=O)nc1 + [H] | 482.3 |
| C-H | NCc1[c]cc(C(N)=O)nc1 + [H] | 470.2 |
| C-H | NCc1[c]nc(C(N)=O)cc1 + [H] | 450.2 |
| C-N | NCc1ccc([C]=O)nc1 + [NH2] | 437.9 |
| N-H | [NH]Cc1ccc(C(N)=O)nc1 + [H] | 419.7 |
| C-C | NCc1cc[c]nc1 + N[C]=O | 419.3 |
| C-C | [CH2]N + NC(=O)c1cc[c]cn1 | 404.6 |
| C-H | N[CH]c1ccc(C(N)=O)nc1 + [H] | 328.8 |
| C-N | [NH2] + [CH2]c1ccc(C(N)=O)nc1 | 305.4 |